Tautomers (calculated, gas phase, 298.15 K, ±3 kJ/mol)

tautomer A	tautomer B	ΔH (A to B) (kJ/mol)	ΔG (A to B) (kJ/mol)
COC(=O)C(O)=C1CCC(P(C)C)CC1N(C)c1ccncn1	COC(=O)C(=O)C1CCC(P(C)C)CC1N(C)c1ccncn1	-34.9	-35.1
COC(O)=C(C(=O)O)C1=C(N)C(N=O)=CNN1	COC(=O)C(C(=O)O)c1nncc(NO)c1N	-176.2	-175.2
COC(=O)C(C(=O)O)c1n[nH]cc(NO)c1=N	COC(=O)C(C(=O)O)c1nncc(NO)c1N	-44.2	-44.0
COC(=O)C(=C(O)O)c1nncc(NO)c1N	COC(=O)C(C(=O)O)c1nncc(NO)c1N	-44.2	-43.8
COC(=O)C(=C(O)O)c1[nH]ncc(=NO)c1N	COC(=O)C(C(=O)O)c1nncc(NO)c1N	-9.4	-13.4
COC(=O)C(=C(O)c1ncnc2cnccc12)S(N)(=O)=O	COC(=O)C(C(=O)c1ncnc2cnccc12)S(N)(=O)=O	-5.4	-7.4
COC(O)=C(C(=O)c1ncnc2cnccc12)S(N)(=O)=O	COC(=O)C(C(=O)c1ncnc2cnccc12)S(N)(=O)=O	-27.6	-31.9